# Conformers (computed, isolated molecules, atoms numbered as in the SMILES, hydrogens last, from a machine-learned potential, ±0.004 eV)

## N#C[C@]1(CO)[C@H](B(O)OCCO)N[C@H](Cl)[C@H]2[C@H](B(O)O)C[C@@]21S

conformer: shape | relative energy (eV)
1: C2-C3-C4-O5 75°; C3-C4-O5-H26 -158°; C3-C6-B7-O8 63°; C6-B7-O8-H28 -153°; C6-B7-O9-C10 177°; C2 on C3 axial; C4 on C3 equatorial; B7 on C6 equatorial; Cl15 on C14 equatorial; C17 on C16 equatorial; C21 on C22 equatorial; S23 on C22 axial; hydrogen bond O8-H···O12 2.07 Å; hydrogen bond O12-H···N1 2.12 Å | 0.000
2: C2-C3-C4-O5 65°; C3-C4-O5-H26 -76°; C3-C6-B7-O8 -38°; C6-B7-O8-H28 0°; C6-B7-O9-C10 2°; C2 on C3 axial; C4 on C3 equatorial; B7 on C6 equatorial; Cl15 on C14 equatorial; C17 on C16 equatorial; C21 on C22 equatorial; S23 on C22 axial | 0.148
3: C2-C3-C4-O5 75°; C3-C4-O5-H26 76°; C3-C6-B7-O8 -60°; C6-B7-O8-H28 10°; C6-B7-O9-C10 176°; C2 on C3 axial; C4 on C3 equatorial; B7 on C6 equatorial; Cl15 on C14 equatorial; C17 on C16 equatorial; C21 on C22 equatorial; S23 on C22 axial | 0.280
4: C2-C3-C4-O5 72°; C3-C4-O5-H26 -72°; C3-C6-B7-O8 79°; C6-B7-O8-H28 -179°; C6-B7-O9-C10 168°; C2 on C3 axial; C4 on C3 equatorial; B7 on C6 equatorial; Cl15 on C14 equatorial; C17 on C16 equatorial; C21 on C22 equatorial; S23 on C22 axial | 0.281
5: C2-C3-C4-O5 -52°; C3-C4-O5-H26 71°; C3-C6-B7-O8 109°; C6-B7-O8-H28 -179°; C6-B7-O9-C10 -179°; C2 on C3 axial; C4 on C3 equatorial; B7 on C6 equatorial; Cl15 on C14 equatorial; C17 on C16 equatorial; C21 on C22 equatorial; S23 on C22 axial | 0.313

## N#C[C@]1(CO)[C@H](B(O)OCCO)N[C@@H](Cl)[C@H]2[C@H](B(O)O)C[C@]21S

1: C2-C3-C4-O5 -51°; C3-C4-O5-H26 -132°; C3-C6-B7-O8 -77°; C6-B7-O8-H28 24°; C6-B7-O9-C10 -169°; hydrogen bond O5-H···O12 1.85 Å | 0.000
2: C2-C3-C4-O5 175°; C3-C4-O5-H26 177°; C3-C6-B7-O8 60°; C6-B7-O8-H28 -176°; C6-B7-O9-C10 177° | 0.309
3: C2-C3-C4-O5 -31°; C3-C4-O5-H26 69°; C3-C6-B7-O8 -138°; C6-B7-O8-H28 -3°; C6-B7-O9-C10 179°; hydrogen bond O8-H···N13 2.25 Å; hydrogen bond O12-H···O5 1.94 Å | 0.320
4: C2-C3-C4-O5 -64°; C3-C4-O5-H26 76°; C3-C6-B7-O8 82°; C6-B7-O8-H28 -9°; C6-B7-O9-C10 -155°; hydrogen bond O8-H···O5 2.09 Å | 0.394
5: C2-C3-C4-O5 -46°; C3-C4-O5-H26 -52°; C3-C6-B7-O8 -116°; C6-B7-O8-H28 178°; C6-B7-O9-C10 -168°; hydrogen bond O5-H···O9 1.93 Å | 0.475